Reaction enthalpies from bond strengths (computed, gas phase, 298.15 K, bond dissociation enthalpies in kJ/mol, from a machine-learned potential, ±1.9 kJ/mol)

Nc1ccc(Cl)nc1 + hydrogen chloride, Cl → chlorine, ClCl + 3-aminopyridine, Nc1cccnc1
Broken: Cl-C in Nc1ccc(Cl)nc1 391.6, Cl-H in hydrogen chloride, Cl 431.1
Formed: Cl-Cl in chlorine, ClCl 242.0, C-H in 3-aminopyridine, Nc1cccnc1 453.4
ΔH = 822.7 - 695.4 = 127.3 kJ/mol

ClC1COO1 + chloromethane, CCl → CC1COO1 + chlorine, ClCl
Broken: C-Cl in ClC1COO1 345.6, C-Cl in chloromethane, CCl 349.7
Formed: C-C in CC1COO1 374.5, Cl-Cl in chlorine, ClCl 242.0
ΔH = 695.3 - 616.5 = 78.8 kJ/mol

OC=CF + hydrogen peroxide, OO → water, O + OC=C(O)F
Broken: H-C in OC=CF 490.4, O-O in hydrogen peroxide, OO 209.5
Formed: H-O in water, O 496.4, C-O in OC=C(O)F 482.4
ΔH = 699.9 - 978.8 = -278.9 kJ/mol

C#Cc1ccncc1N + ammonia, N → Nc1ccncc1N + acetylene, C#C
Broken: C-C in C#Cc1ccncc1N 590.4, N-H in ammonia, N 448.6
Formed: C-N in Nc1ccncc1N 445.4, C-H in acetylene, C#C 557.2
ΔH = 1039.0 - 1002.6 = 36.4 kJ/mol